Acidities, calculated (isolated molecules, 298.15 K, ±1.9 kJ/mol)

FC(F)(F)CC=CS

{"ion_formed": "FC(F)(F)CC=C[S-]", "atom": "S", "deprotonation_enthalpy_kj_per_mol": 1401}

OCCCCCc1ccncc1

{"ion_formed": "[O-]CCCCCc1ccncc1", "atom": "O", "deprotonation_enthalpy_kj_per_mol": 1527}

COC(C)(C)CN

{"ion_formed": "COC(C)(C)C[NH-]", "atom": "N", "deprotonation_enthalpy_kj_per_mol": 1647}